Calculated bond dissociation enthalpy by substituent (isolated molecules, 298.15 K, ±0.5 kcal/mol)

substituent	molecule	product	bond dissociation enthalpy (kcal/mol)
propargyl	C#CCCC(=O)OC(=O)CCCl	C#CCCC(=O)O[C]=O + [CH2]CCl	88.6
cyclopropyl	O=C(CCCl)OC(=O)CC1CC1	O=[C]OC(=O)CC1CC1 + [CH2]CCl	88.7
H	CC(=O)OC(=O)CCCl	CC(=O)O[C]=O + [CH2]CCl	88.7
fluoromethyl	O=C(CCF)OC(=O)CCCl	O=[C]OC(=O)CCF + [CH2]CCl	89.1
chloro	O=C(CCl)OC(=O)CCCl	O=[C]OC(=O)CCl + [CH2]CCl	90.5
methylsulfonyl	CS(=O)(=O)CC(=O)OC(=O)CCCl	CS(=O)(=O)CC(=O)O[C]=O + [CH2]CCl	91.6

substituent	molecule	product	bond dissociation enthalpy (kcal/mol)
phenyl	O=C(OCc1ccccc1)c1cccc(Cl)c1	O=C(OCc1ccccc1)c1c[c]cc(Cl)c1 + [H]	113.2
tert-butyl	CC(C)(C)COC(=O)c1cccc(Cl)c1	CC(C)(C)COC(=O)c1c[c]cc(Cl)c1 + [H]	113.2
aminomethyl	NCCOC(=O)c1cccc(Cl)c1	NCCOC(=O)c1c[c]cc(Cl)c1 + [H]	113.2
H	COC(=O)c1cccc(Cl)c1	COC(=O)c1c[c]cc(Cl)c1 + [H]	113.2
methylthio	CSCOC(=O)c1cccc(Cl)c1	CSCOC(=O)c1c[c]cc(Cl)c1 + [H]	113.3
acetoxy	CC(=O)OCOC(=O)c1cccc(Cl)c1	CC(=O)OCOC(=O)c1c[c]cc(Cl)c1 + [H]	113.3
bromo	O=C(OCBr)c1cccc(Cl)c1	O=C(OCBr)c1c[c]cc(Cl)c1 + [H]	113.4
methylsulfonyl	CS(=O)(=O)COC(=O)c1cccc(Cl)c1	CS(=O)(=O)COC(=O)c1c[c]cc(Cl)c1 + [H]	113.5

substituent	molecule	product	bond dissociation enthalpy (kcal/mol)
formyl	COC(O)(C=O)CF	CO[C](C=O)CF + [OH]	86.6
H	COC(O)CF	CO[CH]CF + [OH]	97.3
methylsulfonyl	COC(O)(CF)S(C)(=O)=O	CO[C](CF)S(C)(=O)=O + [OH]	98.2
methyl	COC(C)(O)CF	CO[C](C)CF + [OH]	98.5
chloro	COC(O)(Cl)CF	CO[C](Cl)CF + [OH]	99.6
trifluoromethoxy	COC(O)(CF)OC(F)(F)F	CO[C](CF)OC(F)(F)F + [OH]	102.1